**Bond lengths and angles, calculated (isolated molecules, atoms numbered as in the SMILES, hydrogens last)**

CP(C)CNC(=O)CN

bond,length (Å)
C1-P2,1.838
P2-C3,1.832
P2-C4,1.856
C4-N5,1.444
N5-C6,1.349
C6=O7,1.221
C6-C8,1.522
C8-N9,1.461
C1-H10,1.089
C1-H11,1.090
C1-H12,1.091
C3-H13,1.090
C3-H14,1.089
C3-H15,1.091
C4-H16,1.091
C4-H17,1.089
N5-H18,1.007
C8-H19,1.090
C8-H20,1.091
N9-H21,1.009
N9-H22,1.010

angle,value (degrees)
C1-P2-C3,99.3
C1-P2-C4,99.6
C3-P2-C4,99.8
P2-C4-N5,116.7
C4-N5-C6,122.3
N5-C6-O7,124.4
N5-C6-C8,114.7
O7-C6-C8,120.9
C6-C8-N9,113.2

CS(=O)(=O)[C@H](N)C(=O)NCBr

bond,length (Å)
C1-S2,1.760
S2=O3,1.431
S2=O4,1.443
S2-C5,1.811
C5-N6,1.431
C5-C7,1.533
C7=O8,1.214
C7-N9,1.360
N9-C10,1.414
C10-Br11,1.975
C1-H12,1.086
C1-H13,1.088
C1-H14,1.087
C5-H15,1.097
N6-H16,1.007
N6-H17,1.011
N9-H18,1.013
C10-H19,1.081
C10-H20,1.082

angle,value (degrees)
C1-S2-O3,109.4
C1-S2-O4,109.3
C1-S2-C5,103.7
O3-S2-O4,119.2
O3-S2-C5,106.8
O4-S2-C5,107.4
S2-C5-N6,108.3
S2-C5-C7,113.1
N6-C5-C7,109.5
C5-C7-O8,120.4
C5-C7-N9,116.0
O8-C7-N9,123.6
C7-N9-C10,119.7
N9-C10-Br11,112.3

CS(=O)(=O)[C@H](N)C(=O)NCC#N

bond,length (Å)
C1-S2,1.764
S2=O3,1.434
S2=O4,1.441
S2-C5,1.825
C5-N6,1.422
C5-C7,1.523
C7=O8,1.214
C7-N9,1.362
N9-C10,1.446
C10-C11,1.474
C11#N12,1.156
C1-H13,1.087
C1-H14,1.087
C1-H15,1.088
C5-H16,1.094
N6-H17,1.010
N6-H18,1.011
N9-H19,1.011
C10-H20,1.087
C10-H21,1.086

angle,value (degrees)
C1-S2-O3,108.5
C1-S2-O4,109.0
C1-S2-C5,105.7
O3-S2-O4,120.0
O3-S2-C5,106.4
O4-S2-C5,106.4
S2-C5-N6,114.5
S2-C5-C7,108.8
N6-C5-C7,110.4
C5-C7-O8,121.4
C5-C7-N9,115.2
O8-C7-N9,123.4
C7-N9-C10,117.8
N9-C10-C11,111.4

CS(=O)(=O)[C@H](N)C(=O)NCCF

bond,length (Å)
C1-S2,1.760
S2=O3,1.436
S2=O4,1.437
S2-C5,1.822
C5-N6,1.443
C5-C7,1.524
C7=O8,1.222
C7-N9,1.343
N9-C10,1.446
C10-C11,1.508
C11-F12,1.389
C1-H13,1.083
C1-H14,1.088
C1-H15,1.086
C5-H16,1.090
N6-H17,1.015
N6-H18,1.011
N9-H19,1.007
C10-H20,1.089
C10-H21,1.088
C11-H22,1.088
C11-H23,1.089

angle,value (degrees)
C1-S2-O3,109.4
C1-S2-O4,108.0
C1-S2-C5,108.5
O3-S2-O4,119.5
O3-S2-C5,106.0
O4-S2-C5,104.9
S2-C5-N6,107.5
S2-C5-C7,111.2
N6-C5-C7,113.3
C5-C7-O8,121.0
C5-C7-N9,114.8
O8-C7-N9,124.2
C7-N9-C10,120.7
N9-C10-C11,112.3

CS(=O)(=O)[C@H](N)C(=O)NCCN

bond,length (Å)
C1-S2,1.761
S2=O3,1.437
S2=O4,1.438
S2-C5,1.822
C5-N6,1.442
C5-C7,1.525
C7=O8,1.224
C7-N9,1.338
N9-C10,1.445
C10-C11,1.516
C11-N12,1.463
C1-H13,1.083
C1-H14,1.086
C1-H15,1.088
C5-H16,1.090
N6-H17,1.015
N6-H18,1.011
N9-H19,1.009
C10-H20,1.088
C10-H21,1.094
C11-H22,1.090
C11-H23,1.094
N12-H24,1.010
N12-H25,1.012

angle,value (degrees)
C1-S2-O3,109.3
C1-S2-O4,107.9
C1-S2-C5,108.6
O3-S2-O4,119.3
O3-S2-C5,106.2
O4-S2-C5,105.0
S2-C5-N6,107.4
S2-C5-C7,110.9
N6-C5-C7,113.7
C5-C7-O8,120.3
C5-C7-N9,114.9
O8-C7-N9,124.8
C7-N9-C10,122.4
N9-C10-C11,109.7